## Reaction thermochemistry (calculated, gas phase, 298.15 K, ±0.7 kcal/mol)

reaction: heat of reaction (kcal/mol); Gibbs energy of reaction (kcal/mol)
COc1ccc(S)nc1 + chlorine, ClCl → Sc1ccc(OCCl)cn1 + hydrogen chloride, Cl: -29.7; -29.0
COc1ccc(S)nc1 + chlorine, ClCl → COc1cnc(S)cc1Cl + hydrogen chloride, Cl: -27.4; -26.9
CCc1coc(C(C)(C)C)n1 + chlorine, ClCl → CCc1coc(C(C)(C)CCl)n1 + hydrogen chloride, Cl: -28.1; -27.5
CCc1coc(C(C)(C)C)n1 + chlorine, ClCl → CCc1nc(C(C)(C)C)oc1Cl + hydrogen chloride, Cl: -26.5; -26.0
Cc1nccc(N)n1 + nitric acid, O[N+](=O)[O-] → Cc1nc(N)cc([N+](=O)[O-])n1 + water, O: -28.4; -27.2
Cc1nccc(N)n1 + chlorine, ClCl → Cc1ncc(Cl)c(N)n1 + hydrogen chloride, Cl: -29.1; -28.7
CC(=O)NCS(=O)(=O)NCC#N + water, O → CC(=O)NCS(=O)(=O)NCC(N)=O: -24.0; -12.3
CC(=O)NCS(=O)(=O)NCC#N + methane, C → hydrogen cyanide, C#N + CCNS(=O)(=O)CNC(C)=O: 4.5; 3.2
CC(=O)c1ccc(CN)cn1 + methane, C → CC(=O)c1ccc(C)cn1 + methylamine, CN: 3.5; 1.1
CC(=O)c1ccc(CN)cn1 + nitric acid, O[N+](=O)[O-] → CC(=O)c1cc([N+](=O)[O-])c(CN)cn1 + water, O: -26.3; -24.2
CCCC=CCC(N)=O + chlorine, ClCl → NC(=O)CC=CCCCCl + hydrogen chloride, Cl: -30.3; -28.8
CCCC=CCC(N)=O + bromine, BrBr → CCCC(Br)C(Br)CC(N)=O: -29.8; -17.6
C#CCC=CC=Cc1ccc(OC)cc1 + hydrogen, [H][H] → C=CCC=CC=Cc1ccc(OC)cc1: -40.3; -31.7
C#CCC=CC=Cc1ccc(OC)cc1 + hydrogen, [H][H] → C#CCC=CCCc1ccc(OC)cc1: -20.9; -12.4
COC(=O)c1cccc(N(C)C)c1C1CC1 + chlorine, ClCl → COC(=O)c1c(Cl)ccc(N(C)C)c1C1CC1 + hydrogen chloride, Cl: -27.3; -27.1
COC(=O)c1cccc(N(C)C)c1C1CC1 + methane, C → methyl formate, COC=O + Cc1cccc(N(C)C)c1C1CC1: 7.8; 5.4
NCC1CCC=CC1C(F)F + chlorine, ClCl → NCC1CCC=CC1C(F)(F)Cl + hydrogen chloride, Cl: -30.5; -29.4
NCC1CCC=CC1C(F)F + chlorine, ClCl → NCC1C(Cl)CC=CC1C(F)F + hydrogen chloride, Cl: -31.3; -30.7
C=CC(C)CCBr + hydrogen chloride, Cl → CC(Cl)C(C)CCBr: -17.3; -6.1
C=CC(C)CCBr + 1,3-butadiene, C=CC=C → CC(CCBr)C1CC=CCC1: -37.0; -21.9
C#Cc1nc2ccc(OC(C)=O)cc2[nH]1 + water, O → C#Cc1nc2ccc(O)cc2[nH]1 + acetic acid, CC(=O)O: -1.9; -3.2
C#Cc1nc2ccc(OC(C)=O)cc2[nH]1 + nitric acid, O[N+](=O)[O-] → C#Cc1nc2ccc(OC(C)=O)c([N+](=O)[O-])c2[nH]1 + water, O: -29.1; -26.6
[C-]#[N+]Cc1ccncc1 → N#CCc1ccncc1: -23.4; -23.2
[C-]#[N+]Cc1ccncc1 + chlorine, ClCl → [C-]#[N+]Cc1ccnc(Cl)c1 + hydrogen chloride, Cl: -31.6; -30.9